Geometry (computed, gas phase, Å, at the energy minimum)

C=CC[C@H](O)CC(F)(F)F, C6H9F3O:

19
C=CC[C@H](O)CC(F)(F)F C6H9F3O
C 0.685 -2.816 -1.066
C 0.976 -1.515 -1.049
C -0.018 -0.433 -0.763
C 0.216 0.153 0.629
O 0.067 -0.847 1.624
C -0.785 1.227 1.027
C -0.675 2.518 0.265
F -1.070 2.405 -1.012
F -1.440 3.466 0.821
F 0.580 2.987 0.243
H 1.444 -3.561 -1.256
H -0.329 -3.164 -0.910
H 2.001 -1.201 -1.213
H -1.033 -0.832 -0.806
H 0.068 0.358 -1.507
H 1.226 0.574 0.674
H 0.519 -1.637 1.310
H -0.630 1.464 2.078
H -1.802 0.854 0.911

Rotational constants (GHz): 2.720, 0.661, 0.605

[SiH3][C@@H]1CC[C@@H](C2CCC2)CC1, C10H20Si:

31
[SiH3][C@@H]1CC[C@@H](C2CCC2)CC1 C10H20Si
Si 3.445 1.544 1.938
C 2.169 1.001 0.680
C 0.846 1.759 0.851
C -0.199 1.301 -0.162
C -0.438 -0.205 -0.095
C -1.462 -0.644 -1.118
C -2.921 -0.151 -0.979
C -3.389 -1.540 -1.464
C -2.002 -2.093 -1.068
C 0.877 -0.961 -0.262
C 1.925 -0.511 0.751
H 2.954 1.251 3.303
H 4.717 0.820 1.733
H 3.702 2.997 1.836
H 2.570 1.235 -0.314
H 0.463 1.584 1.862
H 1.009 2.835 0.760
H 0.141 1.558 -1.171
H -1.139 1.832 0.001
H -0.839 -0.440 0.901
H -1.093 -0.423 -2.124
H -3.170 0.003 0.073
H -3.228 0.723 -1.548
H -4.265 -1.977 -0.992
H -3.523 -1.553 -2.545
H -2.005 -2.459 -0.040
H -1.543 -2.841 -1.710
H 1.257 -0.785 -1.275
H 0.702 -2.035 -0.171
H 1.579 -0.770 1.759
H 2.858 -1.056 0.591

Rotational constants (GHz): 2.917, 0.398, 0.365

CS(=O)(=O)[SiH2]OCc1ccc(N)cc1, C8H13NO3SSi:

27
CS(=O)(=O)[SiH2]OCc1ccc(N)cc1 C8H13NO3SSi
C -4.239 0.747 -0.964
S -2.995 -0.465 -0.603
O -3.670 -1.666 -0.168
O -2.121 -0.520 -1.759
Si -1.812 0.326 1.091
O -1.062 1.678 0.621
C -0.013 1.769 -0.371
C 1.075 0.769 -0.145
C 1.099 -0.432 -0.854
C 2.080 -1.382 -0.609
C 3.065 -1.153 0.353
N 4.088 -2.076 0.554
C 3.046 0.051 1.064
C 2.061 0.994 0.816
H -4.910 0.834 -0.114
H -4.770 0.368 -1.835
H -3.755 1.693 -1.192
H -2.773 0.697 2.136
H -0.964 -0.820 1.442
H -0.460 1.630 -1.355
H 0.365 2.786 -0.288
H 0.330 -0.631 -1.589
H 2.086 -2.309 -1.169
H 3.858 -3.020 0.295
H 4.521 -2.033 1.461
H 3.810 0.245 1.806
H 2.059 1.921 1.376

Rotational constants (GHz): 1.144, 0.289, 0.262

NC(=O)c1cccc2c1CCN2, C9H10N2O:

22
NC(=O)c1cccc2c1CCN2 C9H10N2O
N -2.704 0.056 2.043
C -1.902 0.673 1.126
O -1.961 1.873 0.926
C -0.973 -0.217 0.369
C -1.219 -1.589 0.209
C -0.336 -2.381 -0.513
C 0.813 -1.840 -1.087
C 1.050 -0.483 -0.923
C 0.167 0.330 -0.203
C 0.686 1.743 -0.248
C 2.145 1.530 -0.675
N 2.096 0.278 -1.446
H -2.457 -0.849 2.398
H -3.242 0.662 2.635
H -2.119 -2.030 0.613
H -0.546 -3.434 -0.637
H 1.494 -2.461 -1.653
H 0.133 2.308 -1.000
H 0.587 2.275 0.693
H 2.532 2.342 -1.284
H 2.780 1.418 0.210
H 2.974 -0.205 -1.553

Rotational constants (GHz): 1.517, 0.858, 0.564

c1cc(-c2ccncc2)cc(C2CC2)c1, C14H13N:

28
c1cc(-c2ccncc2)cc(C2CC2)c1 C14H13N
C 1.763 -0.788 -1.474
C 0.699 -1.520 -0.962
C -0.229 -0.905 -0.121
C -1.364 -1.669 0.435
C -1.827 -1.452 1.733
C -2.896 -2.200 2.208
N -3.531 -3.133 1.494
C -3.085 -3.335 0.252
C -2.023 -2.643 -0.314
C -0.068 0.448 0.188
C 0.991 1.194 -0.323
C 1.108 2.630 0.031
C 2.465 3.259 0.233
C 1.648 3.626 -0.965
C 1.911 0.557 -1.160
H 2.485 -1.270 -2.117
H 0.601 -2.571 -1.195
H -1.348 -0.728 2.377
H -3.258 -2.046 3.217
H -3.610 -4.088 -0.324
H -1.730 -2.846 -1.335
H -0.798 0.936 0.822
H 0.321 2.991 0.677
H 2.566 3.985 1.025
H 3.323 2.620 0.086
H 1.190 4.603 -0.992
H 1.952 3.237 -1.926
H 2.746 1.109 -1.570

Rotational constants (GHz): 1.632, 0.294, 0.260